Enthalpies of homolysis (calculated, gas phase, 298.15 K, machine-learned potential, ±0.019 eV):

CCC=NCCO:

bond	radicals formed	enthalpy of homolysis (eV)
C-C	[CH3] (methyl radical) + [CH2]C=NCCO	3.422
C-C	[CH2]C (ethyl radical) + [CH]=NCCO	3.929
C-N	CCC=[N] + [CH2]CO	3.351
C-C	[CH2]N=CCC + [CH2]O	3.362
C-O	[CH2]CN=CCC + [OH] (hydroxyl radical)	4.183
C-H	[CH2]CC=NCCO + [H] (hydrogen atom)	4.420
C-H	C[CH]C=NCCO + [H] (hydrogen atom)	3.796
C-H	CC[C]=NCCO + [H] (hydrogen atom)	4.217
C-H	CCC=N[CH]CO + [H] (hydrogen atom)	3.781
C-H	CCC=NC[CH]O + [H] (hydrogen atom)	4.113
O-H	CCC=NCC[O] + [H] (hydrogen atom)	4.618

CCC=NCCc1ccccc1:

bond	radicals formed	enthalpy of homolysis (eV)
C-C	[CH3] (methyl radical) + [CH2]C=NCCc1ccccc1	3.437
C-C	[CH2]C (ethyl radical) + [CH]=NCCc1ccccc1	3.940
C-N	CCC=[N] + [CH2]Cc1ccccc1	3.336
C-C	[CH2]N=CCC + [CH2]c1ccccc1 (benzyl radical)	2.940
C-C	[CH2]CN=CCC + [c]1ccccc1 (phenyl radical)	4.527
C-H	[CH2]CC=NCCc1ccccc1 + [H] (hydrogen atom)	4.410
C-H	C[CH]C=NCCc1ccccc1 + [H] (hydrogen atom)	3.790
C-H	CC[C]=NCCc1ccccc1 + [H] (hydrogen atom)	4.224
C-H	CCC=N[CH]Cc1ccccc1 + [H] (hydrogen atom)	3.811
C-H	CCC=NC[CH]c1ccccc1 + [H] (hydrogen atom)	3.898
C-H	CCC=NCCc1[c]cccc1 + [H] (hydrogen atom)	4.899
C-H	CCC=NCCc1c[c]ccc1 + [H] (hydrogen atom)	4.876
C-H	CCC=NCCc1cc[c]cc1 + [H] (hydrogen atom)	4.892

CCC=NCSC:

bond	radicals formed	enthalpy of homolysis (eV)
C-C	[CH3] (methyl radical) + [CH2]C=NCSC	3.414
C-C	[CH2]C (ethyl radical) + [CH]=NCSC	3.940
C-N	CCC=[N] + [CH2]SC	2.927
C-S	[CH2]N=CCC + C[S]	2.687
C-S	CCC=NC[S] + [CH3] (methyl radical)	3.228
C-H	[CH2]CC=NCSC + [H] (hydrogen atom)	4.418
C-H	C[CH]C=NCSC + [H] (hydrogen atom)	3.767
C-H	CC[C]=NCSC + [H] (hydrogen atom)	4.222
C-H	CCC=N[CH]SC + [H] (hydrogen atom)	3.546
C-H	[CH2]SCN=CCC + [H] (hydrogen atom)	4.097